## Reaction enthalpies from bond strengths, calculated (gas phase, 298.15 K, bond dissociation enthalpies in kcal/mol, ±0.5 kcal/mol)

CSc1ccc(F)c(CO)c1 + [H][H] -> O + CSc1ccc(F)c(C)c1: ΔH -23.0 kcal/mol
  broken: O-C in CSc1ccc(F)c(CO)c1 81.7, H-H in [H][H] 104.1
  formed: O-H in O 118.6, C-H in CSc1ccc(F)c(C)c1 90.2